# Geometry, computed (isolated molecules, Å, at the energy minimum)

32
C13H18O
H 4.701 0.614 -1.264
C -0.690 2.366 1.095
H -2.814 -0.092 -2.193
H 2.245 0.210 2.219
C -0.124 0.948 1.137
H -1.654 2.409 1.603
H -2.556 -2.467 0.739
C 1.375 1.179 -0.900
H 4.455 0.058 1.138
H -0.369 -1.774 1.650
H -1.307 -3.462 0.008
C 3.595 0.369 0.561
C -0.637 -1.499 0.628
H -3.445 -0.406 -0.567
H 0.512 1.482 -1.475
H -0.009 3.061 1.585
C 1.221 0.860 0.452
C 2.619 1.087 -1.512
C 3.734 0.682 -0.785
C -2.141 -1.953 -1.305
H -2.972 -2.550 -1.685
C -2.563 -0.498 -1.216
C 2.347 0.457 1.170
H -2.035 0.003 1.251
C -1.694 -2.444 0.066
H 0.271 -1.555 0.023
H -1.317 -2.038 -2.017
H -0.836 2.693 0.068
H 0.032 0.674 2.185
H 2.719 1.332 -2.561
O -1.521 0.318 -0.707
C -1.142 -0.064 0.608

Structure: C[C@H](c1ccccc1)[C@@H]1CCCCO1